Proton affinities, calculated (isolated molecules, 298.15 K, ±0.6 kcal/mol)

**COP(=O)(OC)OCC(=O)NCC(F)(F)F**

ion formed	atom	proton affinity (kcal/mol)
COP(=[OH+])(OC)OCC(=O)NCC(F)(F)F	O	218.5
COP(=O)(OC)OCC(=[OH+])NCC(F)(F)F	O	218.2

**COP(=O)(OC)OCC(=O)NCN**

ion formed	atom	proton affinity (kcal/mol)
COP(=O)(OC)OCC(=O)NC[NH3+]	N	233.3
COP(=O)(OC)OCC(=[OH+])NCN	O	225.3

**COP(=O)(OC)OCC(=O)NC[N+](=O)[O-]**

ion formed	atom	proton affinity (kcal/mol)
COP(=[OH+])(OC)OCC(=O)NC[N+](=O)[O-]	O	216.1

**COc1ccc(CC(=O)NCB(O)O)cc1**

ion formed	atom	proton affinity (kcal/mol)
COc1ccc(CC(=[OH+])NCB(O)O)cc1	O	221.9
C[OH+]c1ccc(CC(=O)NCB(O)O)cc1	O	188.0

**COc1ccc(CC(=O)NCC(C)=O)cc1**

ion formed	atom	proton affinity (kcal/mol)
COc1ccc(CC(=[OH+])NCC(C)=O)cc1	O	220.9
C[OH+]c1ccc(CC(=O)NCC(C)=O)cc1	O	190.8

**COc1ccc(CC(=O)NCC2CC2)cc1**

ion formed	atom	proton affinity (kcal/mol)
COc1ccc(CC(=[OH+])NCC2CC2)cc1	O	223.6
C[OH+]c1ccc(CC(=O)NCC2CC2)cc1	O	190.2

**COc1ccc(CC(=O)NCNC(C)=O)cc1**

ion formed	atom	proton affinity (kcal/mol)
COc1ccc(CC(=[OH+])NCNC(C)=O)cc1	O	229.2
COc1ccc(CC(=O)NCNC(C)=[OH+])cc1	O	228.7

**COc1ccc(CNC(C)=O)cc1**

ion formed	atom	proton affinity (kcal/mol)
COc1ccc(CNC(C)=[OH+])cc1	O	220.5
C[OH+]c1ccc(CNC(C)=O)cc1	O	190.1